Calculated bond lengths and angles (isolated molecules, atoms numbered as in the SMILES, hydrogens last)

**C[C@@H]1CCC[C@H](NN)[C@H]1CS[C@@H]1N[C@@H](C)C[C@@H](OC(F)(F)F)O1**

bond	length (Å)
C1-C2	1.525
C2-C3	1.527
C3-C4	1.520
C4-C5	1.520
C5-C6	1.521
C6-N7	1.459
N7-N8	1.424
C6-C9	1.534
C9-C10	1.542
C10-S11	1.812
S11-C12	1.824
C12-N13	1.421
N13-C14	1.471
C14-C15	1.517
C14-C16	1.540
C16-C17	1.511
C17-O18	1.457
O18-C19	1.340
C19-F20	1.324
C19-F21	1.340
C19-F22	1.332
C17-O23	1.385
C9-C2	1.539
O23-C12	1.439
C1-H24	1.091
C1-H25	1.089
C1-H26	1.090
C2-H27	1.098
C3-H28	1.096
C3-H29	1.092
C4-H30	1.090
C4-H31	1.094
C5-H32	1.092
C5-H33	1.093
C6-H34	1.107
N7-H35	1.011
N8-H36	1.018
N8-H37	1.011
C9-H38	1.098
C10-H39	1.089
C10-H40	1.091
C12-H41	1.088
N13-H42	1.013
C14-H43	1.091
C15-H44	1.089
C15-H45	1.089
C15-H46	1.090
C16-H47	1.089
C16-H48	1.090
C17-H49	1.087

angle	value (degrees)
C1-C2-C3	109.2
C1-C2-C9	111.4
C3-C2-C9	111.9
C2-C3-C4	112.6
C3-C4-C5	109.5
C4-C5-C6	111.2
C5-C6-N7	109.8
C5-C6-C9	112.7
N7-C6-C9	109.6
C6-N7-N8	114.7
C6-C9-C10	109.6
C6-C9-C2	112.1
C10-C9-C2	110.3
C9-C10-S11	111.2

**C[C@@H]1C[C@@H](OC(F)(F)F)S[C@H]2CCC[C@@H]3CC[C@H](Br)C[C@@]312**

bond	length (Å)
C1-C2	1.530
C2-C3	1.540
C3-C4	1.516
C4-O5	1.436
O5-C6	1.340
C6-F7	1.341
C6-F8	1.335
C6-F9	1.320
C4-S10	1.820
S10-C11	1.813
C11-C12	1.521
C12-C13	1.544
C13-C14	1.545
C14-C15	1.525
C15-C16	1.523
C16-C17	1.529
C17-C18	1.529
C18-Br19	1.980
C18-C20	1.534
C20-C21	1.543
C21-C2	1.554
C21-C11	1.545
C21-C15	1.551
C1-H22	1.088
C1-H23	1.090
C1-H24	1.090
C2-H25	1.088
C3-H26	1.093
C3-H27	1.089
C4-H28	1.091
C11-H29	1.093
C12-H30	1.090
C12-H31	1.091
C13-H32	1.091
C13-H33	1.091
C14-H34	1.091
C14-H35	1.088
C15-H36	1.099
C16-H37	1.092
C16-H38	1.091
C17-H39	1.089
C17-H40	1.095
C18-H41	1.086
C20-H42	1.096
C20-H43	1.087

angle	value (degrees)
C1-C2-C3	110.6
C1-C2-C21	116.2
C3-C2-C21	111.0
C2-C3-C4	115.8
C3-C4-O5	107.1
C3-C4-S10	113.2
O5-C4-S10	107.7
C4-O5-C6	115.7
O5-C6-F7	112.2
O5-C6-F8	113.0
O5-C6-F9	108.2
F7-C6-F8	106.4
F7-C6-F9	108.2
F8-C6-F9	108.6

**C[C@@H]1C[C@@H](Oc2ocnc2O)N[C@@](CN)([C@@H](F)P(C)C)C1**

bond	length (Å)
C1-C2	1.527
C2-C3	1.532
C3-C4	1.511
C4-O5	1.420
O5-C6	1.349
C6:O7	1.370
O7:C8	1.349
C8:N9	1.290
N9:C10	1.381
C10-O11	1.340
C4-N12	1.462
N12-C13	1.475
C13-C14	1.541
C14-N15	1.460
C13-C16	1.534
C16-F17	1.398
C16-P18	1.878
P18-C19	1.832
P18-C20	1.840
C13-C21	1.537
C21-C2	1.535
C10:C6	1.358
C1-H22	1.091
C1-H23	1.089
C1-H24	1.090
C2-H25	1.092
C3-H26	1.093
C3-H27	1.091
C4-H28	1.091
C8-H29	1.074
O11-H30	0.981
N12-H31	1.020
C14-H32	1.091
C14-H33	1.088
N15-H34	1.011
N15-H35	1.010
C16-H36	1.093
C19-H37	1.087
C19-H38	1.090
C19-H39	1.090
C20-H40	1.090
C20-H41	1.088
C20-H42	1.091
C21-H43	1.093
C21-H44	1.092

angle	value (degrees)
C1-C2-C3	112.5
C1-C2-C21	114.4
C3-C2-C21	109.7
C2-C3-C4	110.7
C3-C4-O5	108.0
C3-C4-N12	112.9
O5-C4-N12	107.8
C4-O5-C6	114.2
O5-C6-O7	115.7
O5-C6-C10	136.0
O7-C6-C10	108.3
C6-O7-C8	103.5
O7-C8-N9	115.2
C8-N9-C10	104.4

**C[C@@H]1C[C@@H](Oc2ocnc2O)N[C@@](CN)([C@H](F)P(C)C)C1**

bond	length (Å)
C1-C2	1.520
C2-C3	1.523
C3-C4	1.510
C4-O5	1.484
O5-C6	1.329
C6:O7	1.380
O7:C8	1.349
C8:N9	1.292
N9:C10	1.377
C10-O11	1.350
C4-N12	1.419
N12-C13	1.468
C13-C14	1.544
C14-N15	1.453
C13-C16	1.540
C16-F17	1.408
C16-P18	1.864
P18-C19	1.836
P18-C20	1.837
C13-C21	1.528
C21-C2	1.524
C10:C6	1.351
C1-H22	1.090
C1-H23	1.090
C1-H24	1.092
C2-H25	1.093
C3-H26	1.090
C3-H27	1.093
C4-H28	1.089
C8-H29	1.074
O11-H30	0.961
N12-H31	1.012
C14-H32	1.091
C14-H33	1.091
N15-H34	1.010
N15-H35	1.013
C16-H36	1.092
C19-H37	1.090
C19-H38	1.089
C19-H39	1.089
C20-H40	1.089
C20-H41	1.087
C20-H42	1.090
C21-H43	1.094
C21-H44	1.091

angle	value (degrees)
C1-C2-C3	111.2
C1-C2-C21	110.8
C3-C2-C21	108.3
C2-C3-C4	111.0
C3-C4-O5	103.5
C3-C4-N12	112.4
O5-C4-N12	115.4
C4-O5-C6	115.3
O5-C6-O7	119.3
O5-C6-C10	133.4
O7-C6-C10	107.1
C6-O7-C8	104.1
O7-C8-N9	114.7
C8-N9-C10	104.2